**Calculated bond dissociation enthalpy by substituent (gas phase, 298.15 K, ±0.5 kcal/mol)**

| substituent | molecule | product | bond dissociation enthalpy (kcal/mol) |
| --- | --- | --- | --- |
| methyl | C=CCCNC(=O)C(C)N | C=CC[CH]NC(=O)C(C)N + [H] | 92.3 |
| H | C=CCCNC(=O)CN | C=CC[CH]NC(=O)CN + [H] | 92.5 |
| tert-butyl | C=CCCNC(=O)C(N)C(C)(C)C | C=CC[CH]NC(=O)C(N)C(C)(C)C + [H] | 93.0 |
| ethynyl | C#CC(N)C(=O)NCCC=C | C#CC(N)C(=O)N[CH]CC=C + [H] | 93.9 |
| chloro | C=CCCNC(=O)C(N)Cl | C=CC[CH]NC(=O)C(N)Cl + [H] | 94.5 |
| cyclopropyl | C=CCCNC(=O)C(N)C1CC1 | C=CC[CH]NC(=O)C(N)C1CC1 + [H] | 95.2 |

| substituent | molecule | product | bond dissociation enthalpy (kcal/mol) |
| --- | --- | --- | --- |
| formyl | N#CN1CC(C=O)CC1=O | N#CN1C[C](C=O)CC1=O + [H] | 88.4 |
| carboxy | N#CN1CC(C(=O)O)CC1=O | N#CN1C[C](C(=O)O)CC1=O + [H] | 90.8 |
| dimethylamino | CN(C)C1CC(=O)N(C#N)C1 | CN(C)[C]1CC(=O)N(C#N)C1 + [H] | 90.9 |
| methylthio | CSC1CC(=O)N(C#N)C1 | CS[C]1CC(=O)N(C#N)C1 + [H] | 91.6 |
| mercapto | N#CN1CC(S)CC1=O | N#CN1C[C](S)CC1=O + [H] | 92.6 |
| acetamido | CC(=O)NC1CC(=O)N(C#N)C1 | CC(=O)N[C]1CC(=O)N(C#N)C1 + [H] | 93.6 |
| aminomethyl | N#CN1CC(CN)CC1=O | N#CN1C[C](CN)CC1=O + [H] | 97.4 |
| methylsulfonyl | CS(=O)(=O)C1CC(=O)N(C#N)C1 | CS(=O)(=O)[C]1CC(=O)N(C#N)C1 + [H] | 98.5 |

| substituent | molecule | product | bond dissociation enthalpy (kcal/mol) |
| --- | --- | --- | --- |
| hydroxy | CC(C)CC(O)=C=O | [CH2]C(C)C + O=C=[C]O | 84.2 |
| methylsulfinyl | CC(C)CC(=C=O)S(C)=O | [CH2]C(C)C + CS(=O)[C]=C=O | 86.2 |
| methoxymethyl | COCC(=C=O)CC(C)C | COC[C]=C=O + [CH2]C(C)C | 91.4 |
| chloro | CC(C)CC(Cl)=C=O | [CH2]C(C)C + O=C=[C]Cl | 92.3 |
| H | CC(C)CC=C=O | [CH2]C(C)C + [CH]=C=O | 92.5 |
| carboxy | CC(C)CC(=C=O)C(=O)O | [CH2]C(C)C + O=C=[C]C(=O)O | 99.5 |